Geometry and vibrations (calculated, gas phase, Å, at the energy minimum):

**CN(C)[C@H]1CC[C@@H]1B(O)O, C6H14BNO2**

Harmonic vibrations (cm^-1): 21, 72, 83, 153, 171, 226, 264, 266, 321, 328, 361, 462, 473, 528, 533, 579, 594, 676, 764, 808, 910, 939, 940, 985, 1003, 1015, 1036, 1067, 1078, 1088, 1124, 1129, 1181, 1221, 1231, 1248, 1259, 1266, 1273, 1315, 1320, 1384, 1416, 1428, 1440, 1470, 1487, 1492, 1502, 1506, 1509, 1518, 2933, 2938, 2944, 3039, 3058, 3070, 3072, 3078, 3117, 3118, 3125, 3133, 3854, 3894
Zero-point energy: 549.3 kJ/mol
Entropy at 298.15 K (vibrations below 60 cm^-1 counted as 60): 430.4 J/(mol K)
Rotational constants (GHz): 1.871, 0.932, 0.735

24
CN(C)[C@H]1CC[C@@H]1B(O)O
C 0.8557 -1.6972 -1.8722
H -1.4964 -0.8515 2.6068
O 0.2917 2.8093 1.8080
H 1.8320 -1.9495 -2.2826
H 0.9651 2.3827 2.3369
C -0.2624 0.3608 1.1321
C 1.6601 0.4575 -1.2539
H -0.3105 -2.2820 0.9343
H 1.0702 0.9668 -2.0321
H -0.9304 0.0584 -0.9240
B -0.4645 1.9147 1.0956
C -1.0253 -1.5745 0.5135
H 0.3903 -2.6102 -1.5048
C -0.2686 -0.4421 -0.1975
H 0.6273 0.0541 1.6893
H 2.6383 0.2151 -1.6663
C -1.4621 -0.5375 1.5666
H 1.8030 1.1508 -0.4256
H 0.2320 -1.2921 -2.6847
O -1.4577 2.4223 0.3121
H -1.7961 -2.1096 -0.0375
N 1.0169 -0.7543 -0.7799
H -1.4991 3.3795 0.3667
H -2.4093 -0.0715 1.2994

**C[S@](=O)CC(=O)/C=C\c1ccncc1, C10H11NO2S**

Harmonic vibrations (cm^-1): 18, 25, 37, 72, 112, 151, 175, 198, 216, 261, 310, 333, 358, 388, 429, 469, 492, 578, 588, 677, 685, 704, 743, 772, 775, 816, 856, 882, 896, 924, 955, 987, 995, 1008, 1010, 1022, 1073, 1096, 1112, 1136, 1198, 1211, 1234, 1243, 1246, 1299, 1343, 1370, 1440, 1443, 1449, 1463, 1472, 1529, 1593, 1642, 1671, 1731, 3050, 3071, 3142, 3144, 3158, 3163, 3164, 3173, 3178, 3191, 3251
Zero-point energy: 506.0 kJ/mol
Entropy at 298.15 K (vibrations below 60 cm^-1 counted as 60): 491.2 J/(mol K)
Rotational constants (GHz): 1.894, 0.255, 0.236

25
C[S@](=O)CC(=O)/C=C\c1ccncc1
C 1.1945 -1.6378 -2.6849
H -1.2056 2.6214 1.9304
H 2.2761 -1.6209 -2.6860
H 2.2194 0.3401 -1.3450
C 0.5158 -2.4966 -3.5356
C 1.2448 0.0835 -0.9429
H -0.6560 -0.3330 3.1574
C -0.9182 -0.8686 -1.8984
H -2.5783 -1.8149 -2.8691
C 1.0016 0.5518 0.2948
O -1.3224 0.2514 0.8047
O 1.4826 2.4895 2.7277
H 1.0641 -3.1534 -4.1982
H 1.0995 -0.3714 2.8055
C 0.4737 -0.8057 -1.8218
H -1.1398 3.5099 3.4777
C -0.1628 0.2998 1.1698
N -0.8165 -2.5705 -3.6038
H 1.7794 1.1320 0.7793
H -1.5333 -0.2353 -1.2819
C -1.5001 -1.7573 -2.7958
H -1.9622 1.9264 3.3964
C -1.1407 2.5280 3.0117
S 0.4202 1.7698 3.4681
C 0.1643 0.1618 2.6401

**Nc1ccc(CO[SiH2]CF)cc1, C8H12FNOSi**

Harmonic vibrations (cm^-1): 36, 48, 55, 94, 112, 149, 178, 241, 293, 299, 314, 395, 406, 417, 492, 512, 563, 606, 651, 717, 729, 746, 778, 796, 834, 843, 863, 871, 902, 956, 964, 975, 999, 1024, 1033, 1096, 1109, 1145, 1198, 1244, 1249, 1271, 1312, 1326, 1349, 1358, 1401, 1472, 1476, 1516, 1561, 1632, 1658, 1676, 2231, 2286, 3032, 3048, 3096, 3108, 3170, 3170, 3185, 3187, 3574, 3678
Zero-point energy: 494.7 kJ/mol
Entropy at 298.15 K (vibrations below 60 cm^-1 counted as 60): 472.1 J/(mol K)
Rotational constants (GHz): 1.156, 0.550, 0.438

24
Nc1ccc(CO[SiH2]CF)cc1
H 2.5816 1.2972 -1.3049
C 0.8406 1.0270 0.8180
H -0.4697 -0.7576 -3.1256
C -1.8933 0.6833 -1.2794
N -0.7349 -1.1567 3.3377
C 0.2242 0.6099 1.9856
H -1.1573 1.4738 -3.7887
H 2.1588 -0.2516 -2.0455
C 1.7667 0.5959 -1.4779
Si -0.6409 0.6458 -2.6897
H 0.0638 -2.7115 1.3398
H -1.6666 -0.0224 -0.4799
H 1.0513 2.0789 0.6724
C 0.9010 -1.2311 0.0297
H 1.1547 -1.9556 -0.7337
H -0.5976 -2.1220 3.5840
H -0.0410 1.3319 2.7473
O 0.8055 1.2949 -2.2683
C 0.2844 -1.6615 1.1977
F -3.1424 0.3336 -1.8226
H -0.6257 -0.5496 4.1322
H -1.9871 1.6768 -0.8381
C -0.0622 -0.7443 2.1909
C 1.1862 0.1151 -0.1811